Electron affinities of radicals (calculated, gas phase, 298.15 K, from a machine-learned potential, ±0.5 kcal/mol)

radical,anion,electron affinity (kcal/mol)
[C]#Cc1cscc1NC(C)=O,[C-]#Cc1cscc1NC(C)=O,81.6
C#Cc1cscc1[N]C(C)=O,C#Cc1cscc1[N-]C(C)=O,64.6
C#Cc1cscc1NC([CH2])=O,C#Cc1cscc1NC([CH2-])=O,44.5